**Calculated electron affinities of radicals (isolated molecules, 298.15 K, machine-learned potential, ±0.5 kcal/mol)**

radical	anion	electron affinity (kcal/mol)
Cc1cc(C([O])=O)n[nH]1	Cc1cc(C(=O)[O-])n[nH]1	77.3
CC1=CC(C(=O)O)=N[N]1	Cc1cc(C(=O)O)n[n-]1	86.0